## Calculated conformers (isolated molecules, atoms numbered as in the SMILES, hydrogens last, machine-learned potential, ±0.1 kcal/mol)

### C[S@@](=O)Cc1ccc(C#N)cc1

| conformer | shape | energy above the lowest (kcal/mol) |
| --- | --- | --- |
| 1 | C1-S2-C4-C5 -54°; S2-C4-C5-C6 -68° | 0.00 |
| 2 | C1-S2-C4-C5 -179°; S2-C4-C5-C6 73° | 0.77 |
| 3 | C1-S2-C4-C5 68°; S2-C4-C5-C6 70° | 0.85 |

### C[S@@](=O)Cc1ccncc1

| conformer | shape | energy above the lowest (kcal/mol) |
| --- | --- | --- |
| 1 | C1-S2-C4-C5 -54°; S2-C4-C5-C6 109° | 0.00 |
| 2 | C1-S2-C4-C5 68°; S2-C4-C5-C6 69° | 0.51 |
| 3 | C1-S2-C4-C5 -180°; S2-C4-C5-C6 72° | 0.86 |

### C#CCCSCB(O)O

| conformer | shape | energy above the lowest (kcal/mol) |
| --- | --- | --- |
| 1 | C2-C3-C4-S5 -180°; C3-C4-S5-C6 -75°; C4-S5-C6-B7 -70°; S5-C6-B7-O8 161°; C6-B7-O8-H17 178° | 0.00 |
| 2 | C2-C3-C4-S5 69°; C3-C4-S5-C6 -151°; C4-S5-C6-B7 70°; S5-C6-B7-O8 11°; C6-B7-O8-H17 -2° | 0.34 |
| 3 | C2-C3-C4-S5 180°; C3-C4-S5-C6 179°; C4-S5-C6-B7 -159°; S5-C6-B7-O8 -153°; C6-B7-O8-H17 -177° | 1.32 |